Torsional energies of ClC[C@@H]1CCC=C1C1CC1 (computed, isolated molecules, the rest relaxed at each angle, atoms numbered as in the SMILES, hydrogens last, from a machine-learned potential, ±0.1 kcal/mol)

Cl1-C2-C3-C4 angle (degrees)  energy (kcal/mol)
0                             6.4
30                            3.4
60                            0.0
90                            2.8
120                           7.9
150                           6.5
180                           1.8
210                           1.8
240                           4.3
270                           2.1
300                           0.2
330                           3.2